Calculated positions (Å), molecules relaxed and distorted. Atoms in the order of the SMILES, hydrogens last

**O=[N+]([O-])[C@@H]1N[C@H]1CCO**

Relaxed:
Positions:
O1 -0.153 0.771 -3.068
N2 0.834 0.219 -2.602
O3 1.931 0.155 -3.127
C4 0.702 -0.418 -1.278
N5 -0.634 -0.720 -0.831
C6 0.089 0.415 -0.222
C7 0.482 0.268 1.223
C8 -0.744 0.143 2.118
O9 -1.368 -1.118 1.988
H10 1.500 -1.121 -1.107
H11 -1.284 -0.366 -1.528
H12 -0.233 1.396 -0.548
H13 1.098 -0.621 1.358
H14 1.074 1.136 1.516
H15 -1.449 0.953 1.896
H16 -0.453 0.238 3.163
H17 -1.395 -1.333 1.050

8339 meV higher:
Positions:
O1 -0.184 0.915 -2.991
N2 0.934 0.149 -2.427
O3 1.840 0.172 -3.152
C4 0.538 -0.380 -1.332
N5 -0.573 -0.740 -0.784
C6 0.190 0.421 -0.186
C7 0.525 0.365 1.437
C8 -0.541 0.125 2.054
O9 -1.501 -0.906 1.930
H10 1.581 -0.990 -1.041
H11 -1.150 -0.237 -1.553
H12 -0.406 1.459 -0.535
H13 1.100 -0.641 1.290
H14 1.054 1.053 1.616
H15 -1.382 1.097 1.940
H16 -0.375 0.248 3.160
H17 -1.515 -1.242 0.983

**CSC[C@@H](C#N)CN**

315 meV higher:
Positions:
C1 2.803 0.729 -0.070
S2 1.450 1.432 -0.989
C3 0.104 0.997 0.397
C4 -0.288 -0.487 0.425
C5 -1.104 -0.754 1.615
N6 -1.781 -0.948 2.533
C7 -1.064 -0.912 -0.826
N8 -2.314 -0.172 -0.914
H9 2.954 1.193 0.902
H10 2.756 -0.352 0.037
H11 3.643 0.977 -0.715
H12 -0.781 1.586 0.164
H13 0.484 1.312 1.368
H14 0.610 -1.103 0.506
H15 -0.448 -0.661 -1.689
H16 -1.189 -2.000 -0.805
H17 -2.730 -0.282 -1.828
H18 -2.982 -0.515 -0.236

Relaxed:
Positions:
C1 2.803 0.729 -0.070
S2 1.327 1.393 -0.863
C3 0.104 0.997 0.397
C4 -0.288 -0.487 0.425
C5 -1.104 -0.754 1.615
N6 -1.781 -0.948 2.533
C7 -1.064 -0.912 -0.826
N8 -2.314 -0.172 -0.914
H9 2.954 1.193 0.902
H10 2.756 -0.352 0.037
H11 3.643 0.977 -0.715
H12 -0.781 1.586 0.164
H13 0.484 1.312 1.368
H14 0.610 -1.103 0.506
H15 -0.448 -0.661 -1.689
H16 -1.189 -2.000 -0.805
H17 -2.730 -0.282 -1.828
H18 -2.982 -0.515 -0.236